One bond to hydrogen stretched or pressed: calculated positions (Å) and forces (kcal/mol/Å, ±0.2); atoms in the order of the SMILES, hydrogens last

| molecule | bond | relaxed length (Å) | length (Å) | force on H, away from its neighbour (kcal/mol/Å) | energy above the relaxed shape (kcal/mol) |
| --- | --- | --- | --- | --- | --- |
| CSC/C(=N\O)C(C)(C)C | C8–H18 | 1.091 | 1.418 | -101.9 | 22.6 |
| NC/C(=C/Oc1ccccc1)C1CC1 | C4–H19 | 1.084 | 1.300 | -93.8 | 12.5 |
| C=C[C@H](CC(=O)O)C[C@H]([SiH3])C=C | C12–H27 | 1.081 | 0.995 | 88.5 | 3.5 |
| NC(=O)[C@H](C=O)/C=C\[C@@H]1CO1 | N1–H12 | 1.004 | 0.884 | 191.1 | 10.1 |
| Fc1ccc(C=C=CCOC(F)(F)F)cc1 | C9–H22 | 1.090 | 1.199 | -60.4 | 3.6 |
| CCC(=N)OCc1ccc(F)cc1 | C2–H17 | 1.090 | 1.308 | -89.9 | 12.0 |

CSC/C(=N\O)C(C)(C)C:

Positions:
C1 -1.671 -1.560 -1.962
S2 -0.682 -2.364 -0.691
C3 0.818 -1.344 -0.783
C4 0.557 0.098 -0.461
N5 0.512 1.014 -1.354
O6 0.732 0.523 -2.658
C7 0.267 0.565 0.966
C8 -1.248 0.733 1.133
C9 0.949 1.910 1.223
C10 0.772 -0.447 1.994
H11 -1.180 -1.623 -2.930
H12 -1.851 -0.515 -1.711
H13 -2.619 -2.090 -1.997
H14 1.254 -1.441 -1.771
H15 1.496 -1.781 -0.054
H16 0.713 1.333 -3.172
H17 -1.767 -0.210 0.957
H18 -1.540 1.163 2.452
H19 -1.625 1.479 0.434
H20 0.732 2.236 2.242
H21 2.030 1.826 1.112
H22 0.596 2.668 0.531
H23 0.565 -0.067 2.994
H24 0.272 -1.409 1.893
H25 1.850 -0.597 1.914

Forces:
C1 0.4 0.7 -0.3
S2 0.2 0.4 0.0
C3 -0.5 -0.5 0.2
C4 -1.8 -0.7 -0.2
N5 -0.3 0.2 -0.9
O6 0.0 0.3 0.8
C7 -1.1 3.0 9.0
C8 -14.2 23.9 74.6
C9 0.4 0.0 0.8
C10 0.6 -0.4 0.2
H11 -0.1 0.0 0.2
H12 0.0 -0.4 -0.1
H13 -0.4 -0.2 0.0
H14 0.1 0.2 0.1
H15 -0.1 0.1 0.0
H16 0.0 -0.2 0.1
H17 -1.6 1.2 6.8
H18 20.1 -30.8 -95.0
H19 -1.5 3.1 5.9
H20 -0.1 -0.5 -0.6
H21 0.3 -0.2 -0.3
H22 -0.3 0.4 -0.3
H23 -0.1 0.2 -0.6
H24 0.1 0.1 0.1
H25 -0.1 -0.1 -0.4

NC/C(=C/Oc1ccccc1)C1CC1:

Positions:
N1 -2.809 -3.034 0.260
C2 -2.567 -1.591 0.305
C3 -1.118 -1.195 0.423
C4 -0.546 -0.512 -0.572
O5 0.798 -0.250 -0.596
C6 1.196 0.932 -1.165
C7 2.510 0.984 -1.620
C8 2.994 2.159 -2.175
C9 2.175 3.280 -2.284
C10 0.867 3.217 -1.822
C11 0.369 2.047 -1.254
C12 -0.376 -1.648 1.628
C13 -0.812 -1.145 2.982
C14 0.495 -0.697 2.392
H15 -2.503 -3.460 1.125
H16 -2.257 -3.450 -0.478
H17 -3.000 -1.145 -0.591
H18 -3.123 -1.199 1.159
H19 -1.208 -0.112 -1.617
H20 3.128 0.103 -1.532
H21 4.014 2.198 -2.530
H22 2.555 4.192 -2.720
H23 0.225 4.083 -1.892
H24 -0.640 2.012 -0.870
H25 -0.039 -2.676 1.605
H26 -1.617 -0.425 3.006
H27 -0.792 -1.833 3.813
H28 1.407 -1.084 2.822
H29 0.558 0.315 2.024

Forces:
N1 -0.7 0.7 0.8
C2 -0.2 -0.4 0.4
C3 -5.2 1.2 -5.1
C4 -37.6 26.1 -67.0
O5 -7.5 -0.1 -4.0
C6 1.4 1.9 -0.1
C7 -0.8 -0.1 0.2
C8 0.2 -0.1 -0.1
C9 -0.3 -0.4 0.2
C10 0.5 0.5 -0.3
C11 -0.6 0.0 0.5
C12 0.7 0.9 -0.1
C13 0.1 0.2 0.1
C14 0.6 -0.1 0.4
H15 0.0 -0.2 0.0
H16 0.6 -0.4 -0.8
H17 0.6 0.0 0.2
H18 0.2 -0.1 0.0
H19 47.7 -29.5 75.2
H20 0.1 0.0 -0.1
H21 0.1 0.0 0.0
H22 0.0 0.1 -0.1
H23 0.1 -0.1 0.1
H24 0.5 -0.1 -0.1
H25 0.0 -0.2 -0.2
H26 -0.2 0.2 -0.2
H27 0.1 -0.2 0.1
H28 -0.4 0.3 -0.2
H29 0.0 0.0 0.1

C=C[C@H](CC(=O)O)C[C@H]([SiH3])C=C:

Positions:
C1 2.240 -0.718 2.086
C2 0.940 -0.794 1.809
C3 0.166 0.248 1.058
C4 -0.904 0.851 1.967
C5 -1.536 2.088 1.391
O6 -1.112 2.736 0.470
O7 -2.658 2.427 2.059
C8 -0.481 -0.346 -0.198
C9 0.521 -0.886 -1.218
Si10 1.565 0.478 -2.006
C11 -0.119 -1.654 -2.337
C12 -1.414 -1.640 -2.662
H13 2.830 0.132 1.767
H14 2.746 -1.499 2.634
H15 0.375 -1.664 2.136
H16 0.849 1.051 0.772
H17 -0.472 1.140 2.928
H18 -1.690 0.128 2.191
H19 -2.979 3.241 1.653
H20 -1.108 0.416 -0.664
H21 -1.148 -1.161 0.110
H22 1.226 -1.554 -0.711
H23 2.442 1.139 -1.017
H24 0.669 1.482 -2.611
H25 2.420 -0.117 -3.054
H26 0.556 -2.246 -2.945
H27 -2.084 -1.112 -2.149
H28 -1.777 -2.213 -3.503

Forces:
C1 0.3 0.9 -0.5
C2 -1.1 -0.8 0.2
C3 0.2 0.3 0.5
C4 0.6 -0.1 0.6
C5 0.5 0.0 -0.2
O6 -0.1 0.1 0.1
O7 0.0 -0.6 0.3
C8 -0.4 -0.5 -0.3
C9 -0.6 -0.4 0.0
Si10 0.0 0.2 -0.1
C11 1.2 -1.2 -1.6
C12 56.4 -45.1 -43.6
H13 -0.1 -0.3 0.1
H14 0.2 -0.4 0.3
H15 0.3 0.5 -0.1
H16 0.0 0.1 -0.2
H17 -0.1 0.0 -0.5
H18 -0.4 -0.3 0.0
H19 -0.2 0.7 -0.3
H20 0.0 0.1 -0.2
H21 0.2 0.2 -0.1
H22 0.1 0.1 0.1
H23 0.2 0.1 0.1
H24 0.0 0.0 0.1
H25 -0.1 0.0 -0.1
H26 0.8 0.0 0.1
H27 -59.4 47.0 45.7
H28 1.6 -0.5 -0.2

NC(=O)[C@H](C=O)/C=C\[C@@H]1CO1:

Positions:
N1 -1.708 -1.332 0.367
C2 -0.605 -1.876 -0.187
O3 -0.347 -3.065 -0.178
C4 0.338 -0.870 -0.853
C5 1.104 -1.607 -1.937
O6 2.295 -1.522 -2.088
C7 1.268 -0.266 0.157
C8 1.193 0.967 0.659
C9 0.172 1.991 0.329
C10 -0.884 2.337 1.283
O11 -1.183 1.564 0.111
H12 -2.244 -1.859 0.832
H13 -1.809 -0.330 0.401
H14 -0.258 -0.097 -1.342
H15 0.484 -2.224 -2.605
H16 2.071 -0.913 0.486
H17 1.950 1.288 1.364
H18 0.480 2.772 -0.360
H19 -1.305 3.333 1.284
H20 -0.941 1.783 2.211

Forces:
N1 112.6 111.8 -96.7
C2 3.2 3.1 -3.0
O3 -0.8 -0.3 0.7
C4 0.5 -1.0 0.0
C5 -0.7 0.4 0.5
O6 0.8 0.0 -0.3
C7 -0.3 0.2 -0.2
C8 0.2 -0.5 0.2
C9 0.0 0.3 -0.2
C10 -0.1 -0.2 -0.4
O11 -0.1 0.2 0.3
H12 -116.6 -113.3 100.4
H13 1.5 -0.6 -1.4
H14 -0.2 0.0 0.0
H15 0.0 -0.1 -0.2
H16 0.1 0.1 0.1
H17 0.0 0.0 -0.1
H18 0.0 -0.1 0.1
H19 0.0 0.0 0.0
H20 0.0 0.0 0.2

Fc1ccc(C=C=CCOC(F)(F)F)cc1:

Positions:
F1 0.475 0.376 -5.262
C2 0.531 0.669 -3.953
C3 0.490 -0.369 -3.036
C4 0.546 -0.064 -1.685
C5 0.643 1.262 -1.253
C6 0.707 1.611 0.174
C7 0.711 0.742 1.157
C8 0.698 -0.134 2.127
C9 -0.569 -0.594 2.770
O10 -0.671 -2.015 2.536
C11 -1.642 -2.627 3.222
F12 -1.459 -2.552 4.548
F13 -2.851 -2.107 2.977
F14 -1.657 -3.901 2.880
C15 0.680 2.280 -2.207
C16 0.626 1.991 -3.566
H17 0.413 -1.388 -3.382
H18 0.512 -0.862 -0.955
H19 0.760 2.665 0.421
H20 1.626 -0.550 2.503
H21 -1.431 -0.093 2.336
H22 -0.541 -0.403 3.953
H23 0.754 3.309 -1.884
H24 0.653 2.769 -4.314

Forces:
F1 0.0 0.2 0.5
C2 0.2 -0.2 -0.3
C3 -0.2 0.5 0.1
C4 0.0 -0.8 0.1
C5 -0.2 0.6 -0.4
C6 0.0 -0.1 0.0
C7 -0.5 -0.2 0.3
C8 -0.1 -0.3 2.2
C9 2.8 7.1 53.5
O10 0.9 3.0 1.3
C11 -0.6 0.1 1.5
F12 -0.4 -0.8 -0.7
F13 0.3 -0.2 -0.1
F14 0.0 0.1 -0.1
C15 0.2 -0.3 0.6
C16 -0.4 -0.1 -0.2
H17 0.0 -0.3 -0.3
H18 0.1 0.3 -0.1
H19 0.2 0.3 -0.1
H20 -0.2 -0.1 -0.2
H21 -0.5 0.1 2.1
H22 -1.7 -9.0 -59.7
H23 0.0 0.1 -0.2
H24 0.1 0.0 -0.1

CCC(=N)OCc1ccc(F)cc1:

Positions:
C1 0.215 2.980 0.617
C2 0.258 2.891 -0.907
C3 0.246 1.463 -1.374
N4 1.189 0.809 -1.921
O5 -0.948 0.895 -1.114
C6 -1.068 -0.514 -1.388
C7 -0.572 -1.335 -0.235
C8 -1.392 -1.540 0.875
C9 -0.948 -2.274 1.968
C10 0.330 -2.800 1.927
F11 0.769 -3.513 2.978
C12 1.170 -2.624 0.842
C13 0.709 -1.884 -0.241
H14 0.231 4.019 0.938
H15 -0.690 2.515 1.001
H16 1.072 2.472 1.058
H17 -0.780 3.501 -1.417
H18 1.154 3.372 -1.294
H19 1.993 1.415 -2.043
H20 -0.529 -0.747 -2.302
H21 -2.134 -0.664 -1.535
H22 -2.389 -1.120 0.886
H23 -1.572 -2.444 2.833
H24 2.159 -3.058 0.856
H25 1.351 -1.712 -1.093

Forces:
C1 -4.8 2.5 -3.0
C2 -60.6 34.9 -27.9
C3 -5.9 2.6 -1.8
N4 1.0 1.4 0.9
O5 0.0 -0.9 0.2
C6 0.4 0.7 0.3
C7 0.1 -0.3 -0.1
C8 -0.2 0.4 -0.1
C9 -0.4 0.2 0.2
C10 0.3 -0.1 -0.5
F11 0.1 -0.1 0.0
C12 0.1 -0.3 0.1
C13 0.1 0.0 0.2
H14 0.2 -0.1 0.2
H15 0.3 -0.1 0.2
H16 1.0 -0.6 -0.8
H17 71.6 -42.2 34.2
H18 -3.1 2.5 -1.9
H19 0.1 -0.1 -0.4
H20 0.0 -0.3 0.0
H21 -0.1 0.0 0.0
H22 0.3 -0.2 0.0
H23 0.1 0.0 0.0
H24 -0.3 0.1 0.0
H25 -0.2 -0.1 0.1